Distorted molecules, calculated positions (Å) and forces (eV/Å, ±0.009). Atoms in the order of the SMILES, hydrogens last

## O=CN(CCO)CC(F)F

Energy above the relaxed shape: 0.392 eV

19
positions, forces
O 2.739 -0.289 0.164 4.449 -0.926 -3.304
C 1.811 -0.170 0.836 -5.079 1.549 3.576
N 0.506 -0.443 0.456 0.817 -0.346 -0.510
C -0.598 -0.297 1.353 -0.298 0.670 1.182
C -1.597 0.788 0.912 -0.710 -1.260 1.163
O -0.994 2.023 0.793 -0.747 0.667 1.994
C 0.310 -1.056 -0.850 0.340 -0.932 0.714
C 0.545 -0.092 -1.969 -1.013 -1.035 -1.484
F -0.319 0.951 -1.878 0.060 0.125 -0.088
F 0.248 -0.761 -3.174 0.253 0.730 1.220
H 1.829 0.315 1.848 0.020 -0.486 -0.338
H -1.129 -1.245 1.524 0.147 0.100 -0.166
H -0.180 0.024 2.337 -0.267 -0.251 -0.653
H -2.412 0.827 1.681 0.793 0.188 -0.520
H -2.084 0.473 0.005 -0.170 -0.042 -0.609
H -0.593 2.072 -0.035 0.988 0.138 -2.011
H 1.021 -1.899 -0.968 -0.345 0.492 -0.037
H -0.704 -1.472 -0.891 0.208 0.272 -0.185
H 1.546 0.267 -2.054 0.554 0.345 0.059

## COC/C=C\C=C/C(F)F

Energy above the relaxed shape: 4.079 eV

20
positions, forces
C 1.872 0.496 2.240 0.809 -1.811 6.661
O 1.299 -0.848 2.845 -0.572 3.607 -3.968
C 0.471 -1.266 1.640 7.645 -3.472 0.679
C -0.702 -0.616 1.338 0.672 2.417 -7.582
C -0.989 -0.164 0.014 4.517 -2.653 4.313
C -0.094 -0.198 -1.051 1.813 1.172 -6.852
C -0.337 0.277 -2.458 -1.124 -0.928 5.463
C -1.609 0.949 -2.737 2.882 -0.303 -7.518
F -2.259 0.275 -3.946 1.112 1.020 2.768
F -1.362 2.210 -3.266 -0.183 -0.791 0.745
H 2.215 0.935 3.252 0.183 -0.416 -1.721
H 2.704 0.296 1.623 0.455 -0.197 -0.968
H 1.135 1.178 1.986 -1.524 0.667 -1.392
H 1.385 -1.520 0.764 -2.990 1.285 1.928
H 0.357 -2.237 2.010 -1.149 -1.912 0.066
H -1.445 -0.653 1.964 -3.875 0.243 3.626
H -1.819 0.321 -0.116 -4.894 2.251 -0.730
H 0.939 -0.579 -1.063 -0.725 -0.063 0.938
H 0.351 0.292 -3.271 0.669 -0.313 -0.046
H -2.288 1.030 -2.043 -3.722 0.194 3.592

## Oc1cccc(-c2cccs2)c1

Energy above the relaxed shape: 0.473 eV

20
positions, forces
O -1.656 -2.173 -2.660 -0.142 -0.258 -0.116
C -1.222 -1.040 -2.032 0.501 -0.161 0.237
C -1.482 0.226 -2.619 -1.803 -2.783 -1.935
C -1.102 1.374 -2.068 2.491 -0.699 3.250
C -0.314 1.287 -0.848 -1.314 1.101 -1.480
C -0.074 0.103 -0.233 0.153 -2.064 0.112
C 0.653 0.036 1.055 -0.043 0.283 -0.014
C 0.704 0.995 2.067 0.027 -1.781 -1.892
C 1.519 0.625 3.112 1.127 -0.461 1.558
C 2.102 -0.609 2.931 0.677 -0.193 1.088
S 1.645 -1.329 1.458 -0.270 0.485 -0.034
C -0.508 -1.124 -0.872 0.379 1.567 1.136
H -1.384 -2.971 -2.166 -0.159 0.913 -0.303
H -2.086 0.155 -3.535 0.362 0.356 0.314
H -1.232 2.298 -2.505 -0.490 1.682 -0.865
H 0.038 2.191 -0.405 0.213 0.480 0.206
H 0.184 1.883 1.984 -0.984 1.622 -0.019
H 1.696 1.219 4.012 -0.090 -0.216 -0.409
H 2.788 -1.108 3.642 -0.625 0.325 -0.747
H -0.325 -2.057 -0.362 -0.011 -0.200 -0.086

## N/N=C/C=C\C1CC1

Energy above the relaxed shape: 3.753 eV

18
positions, forces
N -1.646 -2.618 -1.800 1.243 4.410 -4.693
N -1.643 -2.079 -0.565 -6.075 -9.306 -0.964
C -0.979 -1.160 -0.375 6.387 12.533 4.511
C -0.897 -0.544 1.068 -3.570 -7.674 -1.309
C -0.272 0.464 1.482 2.875 4.559 2.792
C 0.456 1.397 0.668 1.235 3.589 -5.623
C 1.935 1.684 0.721 -0.320 -1.302 1.733
C 1.555 0.956 -0.593 -0.760 -4.288 8.292
H -2.457 -3.070 -2.126 -1.457 -0.714 0.709
H -1.665 -1.623 -2.560 0.485 -3.681 2.214
H -0.491 -0.383 -1.046 -0.442 -1.595 -0.346
H -1.381 -1.287 1.800 0.576 1.397 -0.970
H -0.171 0.815 2.550 -0.653 -1.026 -0.855
H -0.099 2.322 0.171 0.738 -1.979 1.561
H 2.409 1.172 1.640 -0.288 0.335 -1.995
H 2.221 2.719 0.728 0.069 0.294 -0.395
H 1.703 -0.201 -0.450 -0.044 2.483 -0.901
H 1.632 1.398 -1.471 0.005 1.965 -3.760

## CO[C@@H]1CC[C@@H](C#N)C1

Energy above the relaxed shape: 9.168 eV

20
positions, forces
C 0.091 1.490 2.340 5.783 4.386 -12.404
O 0.434 0.255 1.685 -0.449 0.612 -3.183
C 0.949 0.475 0.229 -6.098 -2.047 1.279
C -0.333 0.963 -0.849 4.933 4.785 2.436
C -1.173 -0.066 -0.986 1.225 -7.561 -2.170
C -0.300 -1.643 -0.478 13.202 8.700 -27.268
C -0.128 -2.485 -1.641 -1.988 -2.716 -2.111
N -0.136 -3.151 -2.632 0.379 1.973 2.783
C 1.062 -0.992 -0.404 -2.880 1.395 7.786
H -0.173 1.238 3.151 -3.669 -2.933 11.086
H 1.196 1.958 2.348 -2.742 0.200 0.495
H -0.708 2.202 1.792 1.857 -1.719 1.032
H 1.704 1.200 0.286 1.528 0.568 -0.197
H 0.137 1.284 -1.793 -0.038 -0.009 0.527
H -1.032 1.724 -0.488 1.066 0.994 0.301
H -1.851 -0.279 -0.327 -4.364 -0.021 3.430
H -1.414 -0.314 -1.951 -1.194 -0.471 -2.174
H -0.645 -1.768 0.211 -11.753 -5.736 23.756
H 1.683 -0.638 -1.033 3.716 0.493 -6.426
H 1.574 -1.544 0.319 1.487 -0.892 1.024

## CSC(=O)[C@@H]1CO1

Energy above the relaxed shape: 0.644 eV

13
positions, forces
C -0.755 0.361 -2.422 2.489 -2.894 0.233
S 0.404 0.684 -1.076 0.245 1.073 0.460
C -0.077 -0.593 0.031 0.839 -0.229 -0.546
O -0.776 -1.489 -0.343 -1.189 -0.932 0.040
C 0.604 -0.628 1.358 0.444 4.081 -1.194
C 0.477 0.576 2.240 1.426 -2.004 -3.602
O 1.716 0.337 1.407 -2.012 -0.508 1.694
H -0.576 1.120 -3.132 -0.021 0.747 -0.825
H -1.721 0.313 -2.038 -1.633 0.039 0.355
H -0.425 -0.673 -2.801 -0.871 1.622 0.178
H 0.817 -1.565 1.706 0.398 -2.174 1.051
H 0.481 0.354 3.245 0.502 0.136 2.099
H -0.106 1.332 1.801 -0.616 1.041 0.057